Conformers (calculated, gas phase, atoms numbered as in the SMILES, hydrogens last, ±0.4 kJ/mol)

COCC[C@@H](C)OC(=O)C[S@@](C)=O:

conformer: shape | ΔE (kJ/mol)
1: C1-O2-C3-C4 173°; O2-C3-C4-C5 -62°; C3-C4-C5-C6 179°; C4-C5-O7-C8 149°; C5-O7-C8-O9 6° | 0.0
2: C1-O2-C3-C4 179°; O2-C3-C4-C5 76°; C3-C4-C5-C6 175°; C4-C5-O7-C8 96°; C5-O7-C8-O9 1° | 3.2
3: C1-O2-C3-C4 178°; O2-C3-C4-C5 -60°; C3-C4-C5-C6 -180°; C4-C5-O7-C8 159°; C5-O7-C8-O9 -3° | 8.1
4: C1-O2-C3-C4 180°; O2-C3-C4-C5 173°; C3-C4-C5-C6 66°; C4-C5-O7-C8 157°; C5-O7-C8-O9 -6° | 8.8
5: C1-O2-C3-C4 -75°; O2-C3-C4-C5 -173°; C3-C4-C5-C6 177°; C4-C5-O7-C8 160°; C5-O7-C8-O9 -6° | 10.5

COCC[C@@H](C)OC(=O)C[S@](C)=O:

1: C1-O2-C3-C4 180°; O2-C3-C4-C5 75°; C3-C4-C5-C6 -60°; C4-C5-O7-C8 80°; C5-O7-C8-O9 5° | 0.0
2: C1-O2-C3-C4 180°; O2-C3-C4-C5 -59°; C3-C4-C5-C6 178°; C4-C5-O7-C8 154°; C5-O7-C8-O9 1° | 3.7
3: C1-O2-C3-C4 -179°; O2-C3-C4-C5 -179°; C3-C4-C5-C6 176°; C4-C5-O7-C8 156°; C5-O7-C8-O9 -2° | 5.8
4: C1-O2-C3-C4 178°; O2-C3-C4-C5 55°; C3-C4-C5-C6 60°; C4-C5-O7-C8 84°; C5-O7-C8-O9 -1° | 6.2
5: C1-O2-C3-C4 -177°; O2-C3-C4-C5 74°; C3-C4-C5-C6 179°; C4-C5-O7-C8 92°; C5-O7-C8-O9 11° | 7.7

COCC[C@@H](C)OC(=O)Cc1ccc(C#N)cc1:

1: C1-O2-C3-C4 178°; O2-C3-C4-C5 -57°; C3-C4-C5-C6 -178°; C4-C5-O7-C8 149°; C5-O7-C8-O9 6° | 0.0
2: C1-O2-C3-C4 -173°; O2-C3-C4-C5 76°; C3-C4-C5-C6 174°; C4-C5-O7-C8 96°; C5-O7-C8-O9 1° | 1.5
3: C1-O2-C3-C4 179°; O2-C3-C4-C5 -61°; C3-C4-C5-C6 177°; C4-C5-O7-C8 155°; C5-O7-C8-O9 2° | 8.4
4: C1-O2-C3-C4 66°; O2-C3-C4-C5 50°; C3-C4-C5-C6 65°; C4-C5-O7-C8 79°; C5-O7-C8-O9 4° | 9.7
5: C1-O2-C3-C4 180°; O2-C3-C4-C5 56°; C3-C4-C5-C6 59°; C4-C5-O7-C8 157°; C5-O7-C8-O9 -1° | 11.4

COCC[C@@H](C)OC(=O)Cc1ccc(OC)cc1:

1: C1-O2-C3-C4 172°; O2-C3-C4-C5 -59°; C3-C4-C5-C6 -178°; C4-C5-O7-C8 149°; C5-O7-C8-O9 6° | 0.0
2: C1-O2-C3-C4 172°; O2-C3-C4-C5 -57°; C3-C4-C5-C6 -177°; C4-C5-O7-C8 147°; C5-O7-C8-O9 5° | 0.1
3: C1-O2-C3-C4 -179°; O2-C3-C4-C5 69°; C3-C4-C5-C6 -72°; C4-C5-O7-C8 74°; C5-O7-C8-O9 6° | 6.0
4: C1-O2-C3-C4 65°; O2-C3-C4-C5 50°; C3-C4-C5-C6 67°; C4-C5-O7-C8 79°; C5-O7-C8-O9 5° | 9.8
5: C1-O2-C3-C4 180°; O2-C3-C4-C5 57°; C3-C4-C5-C6 59°; C4-C5-O7-C8 158°; C5-O7-C8-O9 -1° | 14.5